## Computed vibrations (isolated molecules, harmonic)

### C1C[C@H]2CCS[C@@H]2CCN1, C8H15NS

Harmonic vibrations (cm^-1): 71, 102, 169, 232, 274, 296, 319, 410, 426, 446, 503, 540, 548, 706, 720, 767, 842, 855, 868, 894, 922, 949, 973, 999, 1041, 1056, 1071, 1102, 1109, 1154, 1166, 1196, 1203, 1213, 1231, 1264, 1291, 1293, 1310, 1337, 1342, 1367, 1377, 1382, 1395, 1401, 1431, 1480, 1484, 1488, 1492, 1500, 1504, 1511, 2938, 2961, 2998, 3021, 3033, 3038, 3056, 3066, 3069, 3076, 3077, 3086, 3092, 3123, 3558
Zero-point energy: 141.8 kcal/mol
Entropy at 298.15 K (vibrations below 60 cm^-1 counted as 60): 395.2 J/(mol K)
Rotational constants (GHz): 2.035, 0.889, 0.672

### C1C[C@H]2CCS[C@H]2CS1, C7H12S2

Harmonic vibrations (cm^-1): 90, 166, 184, 249, 287, 322, 350, 389, 495, 520, 607, 693, 701, 742, 773, 802, 838, 887, 927, 950, 956, 997, 1011, 1059, 1095, 1116, 1134, 1142, 1185, 1211, 1242, 1244, 1274, 1300, 1313, 1325, 1358, 1368, 1384, 1405, 1465, 1475, 1484, 1495, 1508, 3019, 3029, 3043, 3050, 3057, 3067, 3078, 3082, 3097, 3111, 3118, 3128
Zero-point energy: 113.5 kcal/mol
Entropy at 298.15 K (vibrations below 60 cm^-1 counted as 60): 379.2 J/(mol K)
Rotational constants (GHz): 2.220, 0.914, 0.730

### C1C[C@H]2CCS[C@@H]2CS1, C7H12S2

Harmonic vibrations (cm^-1): 90, 154, 185, 255, 282, 322, 338, 407, 466, 501, 544, 682, 699, 740, 781, 829, 844, 871, 938, 950, 991, 1011, 1054, 1060, 1094, 1130, 1135, 1150, 1192, 1206, 1238, 1258, 1282, 1296, 1311, 1317, 1343, 1362, 1391, 1402, 1470, 1476, 1484, 1492, 1506, 2991, 3025, 3038, 3039, 3046, 3054, 3069, 3076, 3093, 3107, 3113, 3129
Zero-point energy: 113.4 kcal/mol
Entropy at 298.15 K (vibrations below 60 cm^-1 counted as 60): 380.9 J/(mol K)
Rotational constants (GHz): 2.282, 0.878, 0.668

### C1C[C@H]2CCS[C@H]2N1, C6H11NS

Harmonic vibrations (cm^-1): 96, 202, 226, 378, 382, 439, 545, 620, 650, 709, 768, 788, 850, 876, 910, 946, 960, 968, 1021, 1046, 1073, 1093, 1122, 1169, 1192, 1220, 1227, 1234, 1290, 1299, 1315, 1332, 1343, 1363, 1385, 1445, 1486, 1492, 1502, 1526, 2987, 3044, 3055, 3065, 3084, 3094, 3102, 3110, 3119, 3123, 3548
Zero-point energy: 105.5 kcal/mol
Entropy at 298.15 K (vibrations below 60 cm^-1 counted as 60): 346.7 J/(mol K)
Rotational constants (GHz): 2.639, 1.855, 1.404

### C1C[C@H]2CCS[C@@H]2N1, C6H11NS

Harmonic vibrations (cm^-1): 107, 141, 208, 303, 350, 457, 470, 574, 653, 690, 780, 813, 842, 909, 918, 934, 968, 972, 1011, 1065, 1094, 1116, 1142, 1164, 1196, 1206, 1248, 1280, 1287, 1295, 1321, 1334, 1348, 1361, 1414, 1451, 1492, 1500, 1507, 1518, 3000, 3017, 3047, 3054, 3069, 3072, 3102, 3105, 3124, 3131, 3492
Zero-point energy: 105.3 kcal/mol
Entropy at 298.15 K (vibrations below 60 cm^-1 counted as 60): 353.0 J/(mol K)
Rotational constants (GHz): 3.155, 1.544, 1.105

### C1C[C@@H]2CCS[C@H]2S1, C6H10S2

Harmonic vibrations (cm^-1): 79, 105, 214, 250, 331, 422, 436, 502, 546, 678, 690, 732, 825, 840, 897, 905, 965, 972, 986, 1035, 1089, 1103, 1141, 1148, 1192, 1223, 1236, 1274, 1286, 1295, 1304, 1337, 1354, 1410, 1490, 1493, 1507, 1508, 3018, 3044, 3045, 3054, 3074, 3074, 3099, 3102, 3132, 3132
Zero-point energy: 95.2 kcal/mol
Entropy at 298.15 K (vibrations below 60 cm^-1 counted as 60): 366.9 J/(mol K)
Rotational constants (GHz): 2.532, 1.281, 0.898